Deprotonation enthalpies, calculated (isolated molecules, 298.15 K, machine-learned potential, ±1.9 kJ/mol)

**OB(O)c1cnno1**

{"ion_formed": "[O-]B(O)c1cnno1", "atom": "O", "deprotonation_enthalpy_kj_per_mol": 1410}

**OB(O)c1cnns1**

{"ion_formed": "[O-]B(O)c1cnns1", "atom": "O", "deprotonation_enthalpy_kj_per_mol": 1411}